**Deprotonation enthalpies of C#CC1CCCC(C(C)C)C1 (calculated, gas phase, 298.15 K, ±0.5 kcal/mol)**

ion formed: atom, deprotonation enthalpy (kcal/mol)
[C-]#CC1CCCC(C(C)C)C1: C, 378.4